## Bonds broken and formed (calculated, gas phase, 298.15 K, bond dissociation enthalpies in kJ/mol, machine-learned potential, ±2 kJ/mol)

NNC(O)n1ccnc1 + ClCl -> Cl + NNC(O)(Cl)n1ccnc1: ΔH -137.7 kJ/mol
  broken: H-C in NNC(O)n1ccnc1 391.6, Cl-Cl in ClCl 242.0
  formed: H-Cl in Cl 431.1, C-Cl in NNC(O)(Cl)n1ccnc1 340.2